## Computed isomers of C10H7N3O2S2 (gas phase, 298.15 K, from a machine-learned potential, ±0.03 eV)

isomer: relative enthalpy (eV)
O=S(=O)(c1cc2cscc2cn1)c1ncc[nH]1: 1.072
O=Cc1cc(S)ncc1NC(=O)c1cncs1: 0.000